# Geometry (calculated, gas phase, Å, at the energy minimum)

## NC[C@@H]1CC[C@@H](F)[C@H](SB(O)O)C[C@@H](F)[C@@H]1[N+](=O)[O-], C9H17BF2N2O4S

36
C9H17BF2N2O4S
H 0.373 -3.667 -1.100
O -1.331 5.794 0.295
H 2.701 -3.463 -1.039
C 1.019 0.494 -1.011
C 0.562 -1.836 0.035
H -2.324 3.245 1.882
O 0.029 -1.259 -2.916
H -1.356 -1.404 -0.890
N 2.287 -3.595 -0.126
F -2.595 1.537 1.211
H -0.290 2.113 1.763
H 1.244 0.407 1.145
H -1.909 6.361 0.810
H 1.797 1.886 0.390
O -2.133 4.185 1.814
C -1.434 -0.503 1.081
C 1.008 1.137 0.373
C -0.950 -1.588 0.106
B -1.405 4.505 0.716
H -0.843 -0.515 2.001
C 1.333 -0.988 -0.987
C 0.854 -3.325 -0.175
O 1.941 -2.271 -2.844
F 1.999 1.090 -1.797
H 2.452 -4.557 0.134
H 0.078 0.657 -1.535
H -2.456 -0.753 1.366
H 1.010 -1.590 0.999
H -1.836 0.886 -0.519
H 0.376 -3.861 0.644
N 1.086 -1.537 -2.372
C -0.319 1.819 0.713
H 2.400 -1.126 -0.827
C -1.530 0.911 0.527
S -0.438 3.333 -0.309
H -1.401 -2.524 0.439

Rotational constants (GHz): 0.685, 0.185, 0.162

## NC[C@@H]1CC[C@@H](F)[C@H](SB(O)O)C[C@@H](F)[C@H]1[N+](=O)[O-], C9H17BF2N2O4S

36
C9H17BF2N2O4S
H 2.697 -1.512 -3.205
C 0.325 1.821 0.255
H -2.612 2.613 2.394
C -0.616 2.206 2.577
H 1.870 -1.782 -1.038
S 0.025 -2.281 -2.495
O -2.792 -0.104 3.090
O 2.620 -2.363 -3.644
C 1.471 1.096 -0.471
H -2.304 0.854 1.013
H -0.820 1.709 3.531
F 2.129 0.130 -2.513
H 0.714 -1.207 0.960
H -0.484 2.047 -0.444
C 0.095 -1.517 0.122
N -1.733 3.029 2.116
H 0.220 -4.278 -4.319
H -1.352 -0.212 -0.816
O -1.014 -1.332 2.898
H -0.124 -2.572 0.273
H 2.143 0.616 0.245
H -1.701 3.940 2.550
B 1.370 -2.866 -3.613
H 0.249 2.849 2.736
C 1.080 0.117 -1.570
C -0.228 1.158 1.528
N -1.780 -0.465 2.509
F -2.293 -1.647 0.179
C 0.881 -1.343 -1.176
H 0.712 2.794 0.558
O 1.080 -3.886 -4.464
C -1.426 0.254 1.239
H 2.060 1.856 -0.985
H 0.557 0.543 1.973
C -1.228 -0.758 0.121
H 0.209 0.492 -2.110

Rotational constants (GHz): 0.651, 0.189, 0.159

## O=S(=O)(c1ccccc1)[C@@H]1[C@@H]2CCC[C@@H]2C[C@@H]2NCCCC[C@H]12, C19H27NO2S

50
C19H27NO2S
N -2.781 0.977 2.010
H -4.797 -0.461 0.963
H -3.039 0.078 2.397
H 5.748 1.579 -2.935
H -3.433 0.397 -1.623
H -0.730 0.338 3.432
H 0.398 -2.982 2.473
C 1.231 -2.464 1.999
C 0.864 -0.066 2.037
H 3.966 3.292 -2.944
C 3.084 -0.434 -2.364
H 2.101 -0.284 0.313
C 2.395 1.884 -2.569
H -4.616 1.896 1.704
C 1.054 -0.477 0.570
H -2.290 -1.402 0.552
C -0.615 -0.005 2.402
H 2.810 -1.470 -2.224
O -0.430 0.988 -2.797
C 0.184 0.390 -0.335
C -2.191 -0.748 -0.320
C -3.574 -0.310 -0.801
H 1.318 0.910 2.227
H 1.312 -1.240 3.831
H -5.369 0.706 -0.208
C -1.314 0.470 0.012
S 0.413 0.066 -2.086
O 0.319 -1.344 -2.348
H -1.043 -1.013 2.356
C 0.837 -2.002 0.574
H -0.990 1.915 1.550
H 0.566 1.416 -0.253
H 2.667 -1.009 2.733
C -4.465 0.318 0.267
H 1.431 -2.484 -0.198
C 2.093 0.541 -2.361
H -1.727 -1.344 -1.103
C -1.423 0.908 1.489
H 5.185 -0.801 -2.583
C -3.832 1.430 1.104
H -3.425 2.217 0.466
H -4.096 -1.171 -1.222
C 1.591 -1.186 2.779
C 4.720 1.287 -2.771
H 2.064 -3.164 1.981
H 1.597 2.614 -2.592
C 3.718 2.254 -2.773
H -0.198 -2.251 0.359
H -1.692 1.293 -0.600
C 4.405 -0.053 -2.571

Rotational constants (GHz): 0.397, 0.182, 0.151

## O=S(=O)(c1ccccc1)[C@@H]1[C@@H]2CCC[C@H]2C[C@@H]2NCCCC[C@H]12, C19H27NO2S

50
C19H27NO2S
H 1.498 -3.193 0.237
H 0.929 0.105 5.427
H -1.509 2.730 2.012
C -0.578 0.870 2.498
C 0.092 0.112 3.456
O -1.802 1.089 0.230
H 0.329 -2.103 -2.692
H -1.796 -0.507 -2.492
H 1.209 -0.340 1.083
H 0.085 2.702 0.357
H -0.233 -4.736 -0.161
C 0.039 2.002 4.948
H 2.172 0.813 -0.770
C 0.767 -1.412 -0.716
H 0.919 4.289 -1.156
C 0.443 1.250 -1.921
C -0.963 2.177 2.763
H -3.119 -2.293 -2.113
O -1.638 -1.144 1.313
H 2.526 3.596 -1.161
H 2.043 2.238 -2.971
H 0.343 -0.920 3.251
H -0.950 3.758 4.211
C 0.572 0.010 -2.783
H -1.750 -2.937 -3.027
C 1.466 3.348 -1.180
H 0.174 -4.053 -1.712
H -0.612 1.462 -1.732
H -2.311 -4.386 -1.187
H 1.628 -0.142 -3.029
C 0.522 -2.762 0.003
H 1.767 2.587 0.874
C 0.059 -1.242 -2.066
S -1.041 0.111 0.954
C 1.093 2.461 0.027
C -2.045 -2.479 -2.069
C 1.127 2.515 -2.444
N -1.384 -1.195 -1.876
H 1.837 -1.379 -0.954
C 1.119 1.054 -0.565
H 0.023 -2.587 0.953
H 0.502 3.061 -3.149
H 0.038 0.127 -3.731
H 0.283 2.445 5.903
H -2.168 -3.074 -0.018
C 0.594 -0.169 0.194
C -0.290 -3.818 -0.749
C 0.408 0.686 4.680
C -0.651 2.742 3.996
C -1.765 -3.470 -0.950

Rotational constants (GHz): 0.363, 0.222, 0.164

## CO[C@@H]1CC[C@@H](C[C@@H](N)Cc2c(Cl)cccc2SC)[C@@H]2C[C@@H]2C1, C19H28ClNOS

51
C19H28ClNOS
C -0.977 0.735 2.556
H -1.866 0.208 2.871
H 4.108 0.762 1.226
Cl -4.378 -0.905 -0.747
H 1.258 2.210 2.961
H 2.908 -0.333 3.078
C -1.030 -0.418 -5.557
H 3.028 2.138 1.315
C 1.457 1.227 3.394
C 0.363 0.252 3.044
H 2.216 -0.706 0.520
C -0.001 0.539 -0.845
H 0.648 1.873 0.712
H 4.403 -0.207 4.800
H -1.504 -1.263 -6.049
H -0.293 -0.967 1.339
C -3.309 -3.122 -1.792
H -2.475 -4.908 -2.630
C 2.826 0.751 2.908
H -1.272 2.626 0.145
C 3.078 1.052 1.439
H -0.340 0.063 -6.247
H 0.346 -0.639 3.660
H 3.253 0.921 5.546
H -0.721 -3.686 -3.895
O 3.874 1.404 3.615
C -2.213 -1.015 -2.396
H -1.990 0.308 -0.096
C 0.680 0.798 0.501
H 0.128 -0.521 -1.088
C -3.201 -1.739 -1.720
C -1.424 -3.150 -3.274
N -1.667 2.318 -0.734
H -4.095 -3.622 -1.247
C -1.328 -1.761 -3.199
H -1.509 0.908 -3.028
H 0.505 1.111 -1.627
H 4.942 1.403 5.324
C 4.119 0.847 4.883
H -1.097 1.805 2.452
C -0.029 0.050 1.608
H -3.109 0.907 -2.287
H 2.533 0.626 -0.571
C -2.406 -3.832 -2.568
C -2.108 0.474 -2.231
H 1.483 1.366 4.476
S -0.045 -0.979 -4.149
C -1.484 0.873 -0.887
C 2.154 0.383 0.425
H -1.783 0.301 -5.241
H -2.656 2.534 -0.692

Rotational constants (GHz): 0.357, 0.109, 0.098

## CO[C@@H]1CC[C@@H](C[C@@H](N)Cc2c(Cl)cccc2SC)[C@@H]2C[C@H]2C1, C19H28ClNOS

51
C19H28ClNOS
C 1.855 -0.555 2.531
H 0.722 0.491 0.367
H -0.946 -1.178 -0.269
C 1.215 -1.658 3.100
H 0.626 3.603 3.198
C -0.669 -2.769 -1.693
C -0.063 -0.288 4.577
C -3.247 1.827 -3.916
H -3.696 -1.662 -2.570
H -3.440 1.821 -4.986
H 1.932 3.348 4.391
H -3.886 0.685 -1.708
H -4.129 2.217 -3.397
C -2.949 0.294 -2.131
H -2.072 2.138 -1.517
C 0.558 0.839 4.052
C 0.466 -0.255 -1.626
H -1.768 0.838 -0.410
H 0.063 -3.203 -2.359
C -0.389 0.946 -2.111
H 3.852 -0.613 -1.083
C -0.510 -1.338 -1.251
H -0.196 -2.438 4.508
H 3.513 -1.565 1.671
H -0.799 -0.178 5.360
C 1.697 3.475 3.337
C -1.791 1.084 -1.474
C -2.918 -1.227 -1.939
H 2.012 0.959 -0.724
H -1.235 -1.414 -3.287
C 2.207 -1.032 0.052
C 1.510 0.715 3.040
H 2.209 4.359 2.963
H 0.292 1.809 4.440
Cl 1.620 -3.262 2.565
H 1.102 -0.593 -2.446
H 0.164 1.872 -1.932
H 1.561 -1.904 0.170
C 0.264 -1.549 4.107
H -0.526 0.873 -3.192
H -3.150 -1.466 -0.899
O -2.986 0.496 -3.539
S 2.334 2.116 2.352
H 3.481 0.156 1.329
N 3.192 -1.373 -0.971
H -1.082 -3.452 -0.964
C 1.355 0.126 -0.448
C -1.532 -1.683 -2.280
C 2.853 -0.733 1.420
H -2.401 2.488 -3.714
H 3.726 -2.187 -0.692

Rotational constants (GHz): 0.293, 0.135, 0.118